Acidities, computed (gas phase, 298.15 K, ±2 kJ/mol):

**CCCC(=O)OCNC(C)=O**

ion formed: atom | deprotonation enthalpy (kJ/mol)
CCCC(=O)OC[N-]C(C)=O: N | 1483
CC[CH-]C(=O)OCNC(C)=O: C | 1511
[CH2-]C(=O)NCOC(=O)CCC: C | 1540

**CCCC(=O)OCO**

CC[CH-]C(=O)OCO: C | 1517

**CCCC(=O)OCOC(F)(F)F**

CC[CH-]C(=O)OCOC(F)(F)F: C | 1498

**CCCC(=O)OCS**

CCCC(=O)OC[S-]: S | 1448
CC[CH-]C(=O)OCS: C | 1522

**CCCC(=O)OCSC**

CC[CH-]C(=O)OCSC: C | 1523

**CCCC(=O)OC[N+](=O)[O-]**

CCCC(=O)O[CH-][N+](=O)[O-]: C | 1465
CC[CH-]C(=O)OC[N+](=O)[O-]: C | 1489